## Calculated electron affinities of radicals (isolated molecules, 298.15 K, ±1.9 kJ/mol)

radical: anion; electron affinity (kJ/mol)
[NH]c1ccc(O)nn1: [NH-]c1ccc(O)nn1; 204
Nc1ccc([O])nn1: Nc1ccc([O-])nn1; 245